One bond to hydrogen stretched or pressed: calculated positions (Å) and forces (eV/Å, ±0.009); atoms in the order of the SMILES, hydrogens last

| molecule | bond | relaxed length (Å) | length (Å) | force on H, away from its neighbour (eV/Å) | energy above the relaxed shape (eV) |
| --- | --- | --- | --- | --- | --- |
| NCCC(=O)C[C@@H](O)c1ccc(C(F)(F)F)cc1 | N1–H20 | 1.012 | 1.316 | -5.256 | 1.101 |
| CC#CCC(=S)OCN | C1–H10 | 1.089 | 0.957 | 6.444 | 0.371 |
| CS[C@@H]1C(=O)OC[C@@H]1Cl | C3–H13 | 1.086 | 1.412 | -4.424 | 0.984 |
| CC(=O)O/C=C(\C)c1ccncc1 | C1–H15 | 1.084 | 0.955 | 6.578 | 0.376 |

NCCC(=O)C[C@@H](O)c1ccc(C(F)(F)F)cc1

| atom | x (Å) | y (Å) | z (Å) | Fx (eV/Å) | Fy (eV/Å) | Fz (eV/Å) |
| --- | --- | --- | --- | --- | --- | --- |
| N1 | 3.088 | 4.757 | 1.411 | 0.287 | -1.353 | 4.388 |
| C2 | 1.813 | 4.375 | 0.808 | -0.172 | -0.088 | 0.467 |
| C3 | 1.680 | 2.865 | 0.837 | -0.030 | 0.011 | 0.000 |
| C4 | 0.455 | 2.349 | 0.130 | 0.024 | 0.000 | -0.009 |
| O5 | -0.352 | 3.098 | -0.388 | -0.010 | 0.009 | -0.005 |
| C6 | 0.288 | 0.847 | 0.076 | -0.006 | -0.019 | 0.016 |
| C7 | -1.042 | 0.411 | -0.535 | -0.012 | 0.011 | 0.003 |
| O8 | -1.155 | 0.869 | -1.866 | 0.006 | 0.006 | -0.005 |
| C9 | -1.141 | -1.092 | -0.527 | 0.016 | -0.004 | -0.013 |
| C10 | -1.532 | -1.755 | 0.635 | -0.010 | 0.000 | 0.028 |
| C11 | -1.568 | -3.141 | 0.682 | 0.024 | 0.001 | -0.044 |
| C12 | -1.212 | -3.873 | -0.446 | -0.010 | 0.012 | 0.021 |
| C13 | -1.191 | -5.370 | -0.383 | 0.034 | 0.007 | 0.015 |
| F14 | -2.103 | -5.852 | 0.469 | -0.008 | 0.004 | 0.004 |
| F15 | 0.002 | -5.828 | 0.031 | -0.015 | -0.003 | -0.003 |
| F16 | -1.424 | -5.929 | -1.575 | -0.007 | -0.005 | -0.018 |
| C17 | -0.830 | -3.223 | -1.613 | -0.011 | 0.017 | 0.022 |
| C18 | -0.796 | -1.834 | -1.653 | -0.009 | -0.021 | 0.009 |
| H19 | 3.235 | 5.753 | 1.318 | -0.077 | 0.101 | 0.394 |
| H20 | 3.082 | 4.499 | 2.701 | -0.164 | 1.255 | -5.110 |
| H21 | 0.938 | 4.825 | 1.288 | 0.016 | -0.017 | -0.066 |
| H22 | 1.810 | 4.711 | -0.227 | 0.101 | 0.066 | -0.053 |
| H23 | 1.656 | 2.495 | 1.867 | 0.009 | 0.034 | -0.006 |
| H24 | 2.560 | 2.405 | 0.382 | 0.018 | -0.011 | -0.004 |
| H25 | 0.402 | 0.443 | 1.085 | 0.001 | 0.004 | -0.015 |
| H26 | 1.110 | 0.432 | -0.516 | -0.005 | 0.008 | 0.004 |
| H27 | -1.856 | 0.820 | 0.073 | 0.008 | -0.003 | 0.000 |
| H28 | -1.132 | 1.831 | -1.809 | -0.001 | -0.010 | 0.004 |
| H29 | -1.822 | -1.183 | 1.508 | 0.005 | -0.008 | -0.011 |
| H30 | -1.877 | -3.651 | 1.582 | -0.010 | -0.006 | 0.018 |
| H31 | -0.568 | -3.798 | -2.489 | 0.003 | -0.008 | -0.015 |
| H32 | -0.516 | -1.319 | -2.559 | 0.003 | 0.010 | -0.015 |

CC#CCC(=S)OCN

| atom | x (Å) | y (Å) | z (Å) | Fx (eV/Å) | Fy (eV/Å) | Fz (eV/Å) |
| --- | --- | --- | --- | --- | --- | --- |
| C1 | 3.245 | -0.775 | 1.167 | -4.269 | -4.385 | 0.223 |
| C2 | 2.247 | -0.567 | 0.122 | -0.112 | -0.064 | -0.048 |
| C3 | 1.427 | -0.405 | -0.747 | 0.042 | -0.008 | 0.045 |
| C4 | 0.425 | -0.184 | -1.788 | 0.005 | 0.006 | -0.028 |
| C5 | -0.817 | 0.464 | -1.216 | -0.013 | 0.019 | 0.000 |
| S6 | -1.263 | 2.001 | -1.553 | 0.005 | 0.001 | -0.003 |
| O7 | -1.453 | -0.387 | -0.430 | 0.003 | -0.021 | 0.002 |
| C8 | -2.656 | 0.074 | 0.273 | -0.012 | 0.010 | 0.011 |
| N9 | -2.412 | 0.924 | 1.371 | -0.011 | 0.019 | -0.029 |
| H10 | 3.917 | -0.094 | 1.135 | 4.517 | 4.591 | -0.225 |
| H11 | 2.783 | -0.750 | 2.151 | -0.079 | -0.082 | 0.013 |
| H12 | 3.733 | -1.741 | 1.046 | -0.084 | -0.063 | 0.011 |
| H13 | 0.822 | 0.458 | -2.569 | -0.006 | 0.004 | 0.004 |
| H14 | 0.137 | -1.140 | -2.230 | -0.005 | -0.002 | 0.001 |
| H15 | -3.104 | -0.858 | 0.600 | 0.003 | 0.004 | -0.007 |
| H16 | -3.282 | 0.576 | -0.460 | 0.007 | -0.006 | 0.005 |
| H17 | -2.032 | 1.812 | 1.076 | -0.003 | -0.018 | 0.006 |
| H18 | -1.810 | 0.500 | 2.059 | 0.013 | -0.003 | 0.016 |

CS[C@@H]1C(=O)OC[C@@H]1Cl

| atom | x (Å) | y (Å) | z (Å) | Fx (eV/Å) | Fy (eV/Å) | Fz (eV/Å) |
| --- | --- | --- | --- | --- | --- | --- |
| C1 | -0.086 | -2.583 | 0.296 | 0.071 | -0.017 | -0.028 |
| S2 | 0.858 | -1.117 | 0.754 | -0.308 | 0.124 | 0.009 |
| C3 | -0.418 | 0.146 | 0.482 | -2.824 | -0.869 | 2.321 |
| C4 | -0.793 | 0.152 | -0.993 | -0.314 | -0.156 | 0.099 |
| O5 | -1.574 | -0.561 | -1.549 | 0.057 | 0.028 | -0.027 |
| O6 | -0.086 | 1.111 | -1.641 | -0.002 | -0.005 | 0.035 |
| C7 | 0.784 | 1.790 | -0.725 | 0.037 | -0.062 | 0.000 |
| C8 | 0.147 | 1.550 | 0.637 | -0.150 | 0.017 | 0.161 |
| Cl9 | 1.294 | 1.800 | 1.959 | -0.005 | -0.014 | -0.003 |
| H10 | 0.579 | -3.425 | 0.473 | 0.005 | 0.007 | -0.006 |
| H11 | -0.382 | -2.559 | -0.747 | -0.007 | 0.008 | 0.005 |
| H12 | -0.964 | -2.681 | 0.930 | -0.017 | 0.043 | 0.028 |
| H13 | -1.545 | -0.119 | 1.291 | 3.470 | 0.879 | -2.602 |
| H14 | 1.778 | 1.347 | -0.773 | -0.016 | 0.010 | 0.005 |
| H15 | 0.821 | 2.838 | -1.005 | -0.011 | 0.009 | 0.010 |
| H16 | -0.673 | 2.245 | 0.799 | 0.015 | 0.000 | -0.006 |

CC(=O)O/C=C(\C)c1ccncc1

| atom | x (Å) | y (Å) | z (Å) | Fx (eV/Å) | Fy (eV/Å) | Fz (eV/Å) |
| --- | --- | --- | --- | --- | --- | --- |
| C1 | 1.516 | -1.292 | -4.025 | -0.702 | 5.334 | 3.236 |
| C2 | 0.904 | -1.592 | -2.694 | -0.008 | 0.138 | 0.056 |
| O3 | 0.554 | -2.668 | -2.298 | 0.026 | 0.020 | -0.039 |
| O4 | 0.787 | -0.443 | -1.965 | -0.014 | -0.029 | 0.020 |
| C5 | 0.236 | -0.558 | -0.706 | 0.004 | -0.002 | -0.020 |
| C6 | 0.045 | 0.531 | 0.044 | 0.010 | 0.018 | 0.006 |
| C7 | 0.444 | 1.902 | -0.417 | 0.017 | -0.021 | 0.024 |
| C8 | -0.543 | 0.380 | 1.389 | -0.012 | -0.011 | 0.015 |
| C9 | -1.387 | -0.681 | 1.730 | -0.007 | 0.001 | -0.020 |
| C10 | -1.895 | -0.764 | 3.017 | 0.003 | 0.004 | 0.013 |
| N11 | -1.641 | 0.124 | 3.984 | 0.009 | 0.007 | -0.017 |
| C12 | -0.847 | 1.143 | 3.652 | -0.013 | -0.040 | -0.029 |
| C13 | -0.287 | 1.315 | 2.392 | -0.003 | 0.012 | 0.017 |
| H14 | 2.479 | -0.805 | -3.887 | -0.034 | 0.065 | 0.045 |
| H15 | 1.621 | -2.105 | -4.514 | 0.733 | -5.596 | -3.379 |
| H16 | 0.873 | -0.606 | -4.573 | 0.004 | 0.068 | 0.056 |
| H17 | 0.009 | -1.567 | -0.404 | -0.008 | -0.013 | 0.007 |
| H18 | -0.367 | 2.610 | -0.252 | -0.011 | 0.017 | 0.000 |
| H19 | 1.312 | 2.262 | 0.138 | -0.009 | -0.001 | -0.012 |
| H20 | 0.699 | 1.896 | -1.472 | 0.002 | 0.001 | -0.011 |
| H21 | -1.674 | -1.423 | 0.998 | 0.005 | 0.005 | 0.011 |
| H22 | -2.552 | -1.582 | 3.286 | -0.001 | -0.001 | 0.003 |
| H23 | -0.647 | 1.864 | 4.434 | 0.006 | 0.018 | 0.019 |
| H24 | 0.348 | 2.170 | 2.208 | 0.002 | 0.004 | -0.003 |